Computed isomers (isolated molecules, 298.15 K)

C3H5N3 (±0.7 kJ/mol)

| isomer | ΔH relative to the lowest isomer listed (kJ/mol) |
| --- | --- |
| N#C[C@H]1C[N@]1N | 0.0 |
| N#C[C@H]1C[N@@]1N | 4.5 |

C7H6O4S (±2 kJ/mol)

| isomer | ΔH relative to the lowest isomer listed (kJ/mol) |
| --- | --- |
| O=C(O)C(C(=O)O)c1cccs1 | 0.0 |
| CS(=O)(=O)C1=CC(=O)C=CC1=O | 211.0 |
| O=C(O)CC(=O)Oc1cccs1 | 55.8 |

C5H8O3S (±0.8 kJ/mol)

| isomer | ΔH relative to the lowest isomer listed (kJ/mol) |
| --- | --- |
| C/C(=C/C(=O)O)[S@](C)=O | 3.8 |
| C/C(=C\C(=O)O)[S@](C)=O | 0.0 |

C8H13N (±1.7 kJ/mol)

| isomer | ΔH relative to the lowest isomer listed (kJ/mol) |
| --- | --- |
| NCC=C=CC1CCC1 | 184.6 |
| NC=C=CCC1CCC1 | 180.4 |
| C=C/C=C/C=C/N(C)C | 107.7 |
| C/C(=C\CC#N)C(C)C | 0.0 |
| C=C(C)C=C=CCCN | 137.7 |
| CN(C)C=C=CC1CC1 | 227.9 |